# Heats of reaction (calculated, isolated molecules, 298.15 K, ±0.7 kcal/mol)

reaction: type; heat of reaction (kcal/mol); Gibbs energy of reaction (kcal/mol)
O=C(S)C1CCCN1 + ClCl -> O=C(S)C1(Cl)CCCN1 + Cl: chlorination of a saturated carbon; -32.8; -32.3
Nc1nc(C(=O)O)c[nH]1 + O[N+](=O)[O-] -> Nc1nc(C(=O)O)c([N+](=O)[O-])[nH]1 + O: nitration of the aromatic ring with nitric acid; -22.0; -20.2